Geometry and vibrations, computed (gas phase, Å, at the energy minimum):

CC(C)(C/C=N\c1nnsn1)n1cccc1, C10H13N5S

Harmonic vibrations (cm^-1): 23, 27, 43, 58, 76, 124, 167, 240, 248, 260, 280, 319, 345, 366, 381, 450, 483, 529, 537, 570, 603, 624, 632, 653, 682, 699, 735, 801, 821, 839, 841, 874, 886, 886, 907, 937, 958, 971, 987, 1022, 1044, 1074, 1087, 1098, 1113, 1180, 1190, 1196, 1236, 1264, 1302, 1310, 1323, 1339, 1394, 1415, 1420, 1432, 1437, 1467, 1490, 1494, 1498, 1507, 1519, 1526, 1557, 1723, 3040, 3044, 3049, 3108, 3124, 3127, 3130, 3132, 3137, 3247, 3259, 3272, 3292
Zero-point energy: 601 kJ/mol
Entropy at 298.15 K (vibrations below 60 cm^-1 counted as 60): 511.3 J/(mol K)
Rotational constants (GHz): 1.256, 0.235, 0.222

29
CC(C)(C/C=N\c1nnsn1)n1cccc1
C 1.9287 -1.0197 -0.8872
C 0.8571 -0.2027 -0.1731
C 1.1791 -0.1409 1.3132
C -0.5199 -0.8656 -0.3870
C -1.6412 -0.0324 0.1539
N -2.5499 -0.3766 0.9792
C -2.5321 -1.6485 1.5365
N -1.5485 -2.0083 2.4311
N -1.7629 -3.1929 2.9074
S -3.1460 -3.8013 2.2402
N -3.4966 -2.5211 1.3189
N 0.8190 1.1510 -0.7430
C 0.6075 1.4218 -2.0731
C 0.4808 2.7807 -2.2304
C 0.6108 3.3633 -0.9445
C 0.8100 2.3379 -0.0515
H 1.7299 -1.0953 -1.9548
H 2.9031 -0.5530 -0.7511
H 1.9620 -2.0274 -0.4745
H 1.2346 -1.1550 1.7039
H 0.4093 0.3797 1.8802
H 2.1373 0.3505 1.4756
H -0.5124 -1.8590 0.0595
H -0.6854 -0.9788 -1.4617
H -1.6967 0.9899 -0.2143
H 0.5721 0.6347 -2.8046
H 0.3249 3.2922 -3.1641
H 0.5733 4.4095 -0.6967
H 0.9521 2.3673 1.0120

O=C(Nc1cncc2ccncc12)N[C@H]1CCCCCO1, C15H18N4O2

Harmonic vibrations (cm^-1): 16, 29, 37, 65, 69, 117, 127, 166, 170, 186, 240, 262, 274, 302, 303, 326, 374, 404, 414, 428, 465, 479, 482, 511, 546, 557, 590, 610, 634, 668, 674, 710, 765, 791, 792, 800, 829, 834, 848, 857, 885, 902, 908, 914, 933, 953, 959, 990, 998, 1007, 1039, 1056, 1065, 1096, 1121, 1129, 1134, 1160, 1179, 1195, 1211, 1244, 1256, 1283, 1291, 1300, 1315, 1320, 1328, 1352, 1359, 1374, 1386, 1392, 1401, 1403, 1409, 1422, 1435, 1447, 1474, 1478, 1478, 1492, 1499, 1503, 1518, 1523, 1600, 1618, 1624, 1670, 1785, 2977, 3018, 3022, 3036, 3044, 3048, 3075, 3085, 3087, 3091, 3094, 3146, 3157, 3184, 3201, 3248, 3553, 3654
Zero-point energy: 851 kJ/mol
Entropy at 298.15 K (vibrations below 60 cm^-1 counted as 60): 566.6 J/(mol K)
Rotational constants (GHz): 0.569, 0.181, 0.140

39
O=C(Nc1cncc2ccncc12)N[C@H]1CCCCCO1
O -0.1001 2.4346 -2.4099
C 0.0911 1.7395 -1.4337
N 0.1673 0.3637 -1.4369
C 0.0278 -0.4656 -2.5492
C 0.2228 -0.0415 -3.8489
N 0.1274 -0.8650 -4.9236
C -0.1640 -2.1277 -4.7315
C -0.3905 -2.6820 -3.4488
C -0.7062 -4.0408 -3.2341
C -0.9134 -4.4835 -1.9555
N -0.8425 -3.6781 -0.8623
C -0.5490 -2.4124 -1.0543
C -0.2987 -1.8345 -2.3274
N 0.2378 2.2756 -0.1702
C 0.8663 1.6173 0.9399
C 1.1088 2.6201 2.0644
C -0.1049 2.8570 2.9648
C -0.1924 1.8411 4.1036
C -0.5173 0.4150 3.6726
C 0.3387 -0.1136 2.5371
O 0.0010 0.5484 1.3186
H 0.0610 -0.0557 -0.5253
H 0.4543 0.9899 -4.0537
H -0.2287 -2.7627 -5.6077
H -0.7825 -4.7186 -4.0732
H -1.1538 -5.5183 -1.7559
H -0.5183 -1.8054 -0.1558
H 0.2042 3.2792 -0.1679
H 1.8194 1.1725 0.6251
H 1.9451 2.2740 2.6734
H 1.4445 3.5504 1.6030
H -0.0239 3.8534 3.3999
H -1.0202 2.8426 2.3698
H 0.7623 1.8475 4.6388
H -0.9479 2.1676 4.8197
H -1.5564 0.3537 3.3432
H -0.4130 -0.2558 4.5283
H 1.4077 -0.0090 2.7454
H 0.1362 -1.1726 2.3783

C#CC/C=N/C[C@H]1CO1, C7H9NO

Harmonic vibrations (cm^-1): 29, 66, 80, 111, 221, 278, 317, 325, 385, 432, 559, 568, 646, 660, 792, 841, 878, 943, 963, 986, 1014, 1069, 1100, 1104, 1160, 1162, 1182, 1237, 1266, 1288, 1313, 1342, 1397, 1459, 1467, 1486, 1536, 1729, 2180, 2998, 3033, 3044, 3079, 3113, 3114, 3151, 3208, 3465
Zero-point energy: 381 kJ/mol
Entropy at 298.15 K (vibrations below 60 cm^-1 counted as 60): 405.5 J/(mol K)
Rotational constants (GHz): 6.066, 0.591, 0.580

18
C#CC/C=N/C[C@H]1CO1
C 1.9101 3.2338 2.3642
C 1.9151 2.1373 1.8653
C 1.8860 0.8150 1.2423
C 0.5948 0.5759 0.5115
N -0.0862 -0.4710 0.7175
C -1.2857 -0.6334 -0.0845
C -1.0911 -1.7772 -1.0346
C -1.7102 -1.7677 -2.3565
O -0.3187 -1.4738 -2.1974
H 1.9153 4.1959 2.8122
H 2.0148 0.0327 1.9878
H 2.7111 0.7403 0.5302
H 0.2847 1.3448 -0.2033
H -2.1159 -0.8626 0.5854
H -1.5304 0.2673 -0.6595
H -0.8465 -2.7304 -0.5806
H -2.3227 -0.9229 -2.6458
H -1.9246 -2.7040 -2.8543